Distorted molecules: calculated forces (kJ/mol/Å, ±0.9) and positions (Å); atoms in the order of the SMILES, hydrogens last

CC#CCC(=O)/C=C/C(F)F:

Energy above the relaxed shape: 1113.9 kJ/mol

19
forces, positions
C -983.6 -383.9 962.7 -0.840 2.957 -1.402
C -75.5 712.3 -946.4 -0.724 2.127 0.014
C 205.6 -619.7 591.7 -0.588 1.238 0.709
C -1558.2 1122.2 491.7 -0.129 0.339 1.745
C 2017.5 -471.0 319.2 0.842 -0.375 1.794
O -405.3 -140.8 -127.6 1.969 -0.020 2.517
C -545.8 -350.6 -698.2 1.209 -1.222 0.797
C 614.5 -311.6 120.3 0.064 -1.441 -0.231
C 874.9 1018.1 89.1 0.354 -2.658 -1.392
F -635.9 -806.2 82.9 -0.406 -3.538 -1.299
F 34.3 -46.8 -19.5 0.111 -1.969 -2.572
H 360.3 -120.8 -221.8 -2.170 3.438 -0.983
H 11.7 -354.2 -481.9 -0.720 2.438 -2.198
H 564.3 787.6 82.4 -0.301 3.681 -1.292
H 112.1 -105.6 -345.0 -0.312 0.979 3.027
H -154.9 -105.7 -31.0 -0.944 -0.240 2.103
H 3.8 39.1 104.7 2.098 -1.764 0.480
H -74.2 41.4 22.1 -0.872 -0.960 -0.335
H -365.1 96.0 4.9 1.634 -3.018 -1.401

CC(C)/C=C\[C@@H](C=O)CO:

Energy above the relaxed shape: 98.6 kJ/mol

24
forces, positions
C -89.4 187.3 228.2 1.354 -1.516 1.850
C 22.4 -154.5 -257.0 0.195 -0.544 1.584
C -153.1 52.3 97.3 -0.780 -0.487 2.682
C -28.9 125.5 -197.7 -0.503 -1.037 0.284
C 254.4 -52.3 567.5 -0.673 -0.361 -0.945
C -87.4 -55.5 -80.7 -0.069 0.997 -1.160
C -377.7 219.2 -241.6 1.383 0.834 -1.686
O 18.3 -28.3 47.3 1.722 1.198 -2.794
C 151.5 179.2 250.9 -0.988 1.696 -2.190
O -156.7 -121.3 -170.1 -1.081 1.015 -3.335
H -47.9 -151.8 -12.2 0.967 -2.465 2.069
H 18.1 -3.3 -56.2 1.822 -1.206 2.806
H 121.7 -19.0 -121.8 2.037 -1.515 1.068
H 30.6 79.6 14.1 0.602 0.415 1.356
H 28.7 -3.0 18.1 -1.589 0.217 2.432
H 16.6 10.7 -5.3 -0.358 -0.198 3.644
H 14.5 -34.6 -9.5 -1.298 -1.427 2.847
H -3.7 15.4 18.7 -0.895 -2.055 0.317
H -113.2 -109.9 -205.7 -1.108 -0.861 -1.716
H 17.8 14.2 -19.7 -0.067 1.522 -0.200
H 274.4 -177.5 230.3 1.976 0.380 -1.018
H -39.6 -27.7 34.6 -1.975 1.865 -1.799
H -2.2 44.6 -70.5 -0.548 2.689 -2.256
H 130.5 10.5 -58.8 -0.269 1.039 -3.796

COC/C=C\[S@@](C)=O:

Energy above the relaxed shape: 14.3 kJ/mol

18
forces, positions
C -1.4 4.6 0.9 1.773 -2.651 -1.149
O -1.3 -10.2 -5.2 0.620 -1.880 -1.399
C -273.2 -188.2 26.0 0.533 -0.793 -0.498
C -7.7 -2.6 1.7 -0.707 -0.039 -0.872
C 2.0 -0.9 -1.8 -1.113 1.165 -0.465
S -1.3 0.3 0.1 -0.205 2.238 0.611
C -0.5 1.8 -0.4 -1.471 2.320 1.888
O 0.8 -2.0 -0.9 0.933 1.482 1.183
H 1.0 -1.7 -0.1 2.681 -2.056 -1.283
H 0.7 -0.6 -1.5 1.773 -3.474 -1.856
H -0.4 -0.6 0.6 1.767 -3.050 -0.130
H 289.3 205.0 -22.6 1.351 -0.212 -0.556
H -7.7 -4.8 2.6 0.475 -1.157 0.532
H -0.5 0.9 0.4 -1.343 -0.571 -1.569
H -1.1 0.6 -0.4 -2.030 1.601 -0.842
H 0.0 -1.5 0.1 -1.643 1.316 2.268
H 1.1 -0.5 0.4 -2.382 2.744 1.469
H 0.2 0.2 -0.1 -1.083 2.966 2.671

O=N[C@@H](C[C@H]1CO1)C1CC1:

Energy above the relaxed shape: 529.9 kJ/mol

21
forces, positions
O -31.8 184.7 -539.9 1.196 -1.181 2.393
N 310.0 -119.3 462.8 1.431 -0.794 1.140
C -674.7 -870.6 280.9 0.447 -0.224 0.329
C 89.3 75.2 -111.8 0.459 1.035 -0.225
C 1228.5 -28.0 191.6 0.256 2.058 0.705
C -4.8 59.6 -651.7 -0.185 3.396 0.411
O -1233.1 -207.5 667.6 -0.837 2.461 1.023
C -292.1 94.8 171.8 0.275 -1.504 -0.777
C 79.6 35.6 498.1 -1.153 -1.848 -1.324
C -97.7 614.4 143.2 -0.419 -2.862 -0.372
H 159.5 116.2 -161.2 -0.552 -0.475 1.025
H 339.2 95.0 -130.1 1.311 1.088 -0.763
H -286.8 -23.3 -229.8 -0.194 1.156 -0.983
H -228.4 14.9 -146.5 1.176 2.014 1.550
H 134.9 371.3 206.1 -0.027 4.181 0.981
H 121.2 101.6 27.2 -0.715 3.475 -0.566
H 156.4 -26.7 -110.2 0.994 -1.476 -1.519
H 72.1 -17.8 -64.3 -2.007 -1.368 -0.800
H -7.0 -53.1 -206.9 -1.305 -2.099 -2.305
H -51.4 0.7 -89.5 -0.572 -2.916 0.722
H 217.0 -417.4 -207.5 0.072 -3.591 -0.782

CN(C)/N=C\C=C\c1ccc(C(F)(F)F)cc1:

Energy above the relaxed shape: 45.9 kJ/mol

30
forces, positions
C -260.7 30.4 -125.6 1.895 0.106 -3.276
N 150.4 -29.4 49.1 0.843 -0.941 -3.467
C -81.1 16.2 -44.6 1.173 -1.775 -4.628
N 4.6 -48.7 -214.9 -0.392 -0.340 -3.672
C -123.2 103.8 92.8 -0.995 0.079 -2.654
C -201.3 153.6 156.9 -0.555 -0.037 -1.298
C 201.3 -189.0 -72.6 -1.241 0.608 -0.285
C -162.9 138.4 45.4 -0.907 0.480 1.137
C -55.6 69.9 -103.0 -1.709 1.217 2.051
C -166.8 115.6 -109.6 -1.441 1.195 3.420
C 149.4 -81.8 166.8 -0.438 0.417 3.868
C -63.3 46.6 -58.7 -0.118 0.411 5.350
F -43.0 12.7 -3.2 -1.166 0.733 6.111
F 51.0 14.9 -0.8 0.830 1.295 5.655
F 59.8 -92.4 33.0 0.276 -0.777 5.742
C -19.3 15.3 65.0 0.362 -0.342 3.011
C 33.8 -56.9 -85.3 0.114 -0.285 1.672
H 7.7 17.9 33.2 1.649 0.697 -2.412
H 29.8 -3.6 36.6 1.864 0.749 -4.177
H 169.2 -78.9 23.4 2.812 -0.366 -3.185
H -15.0 -26.7 44.1 1.250 -1.173 -5.564
H -4.8 2.0 23.8 2.124 -2.282 -4.482
H 64.7 52.3 -0.5 0.364 -2.530 -4.745
H 44.4 -25.7 -4.5 -1.960 0.583 -2.823
H 117.4 -74.7 35.0 0.233 -0.696 -1.112
H -65.9 62.5 -18.5 -2.087 1.191 -0.534
H 123.6 -104.5 53.6 -2.550 1.882 1.657
H 29.8 -31.5 0.8 -2.061 1.811 4.071
H -2.1 6.9 8.7 1.148 -0.977 3.390
H 28.3 -15.2 -26.6 0.707 -0.893 1.019

FCc1ccc(C(F)(F)F)cc1:

Energy above the relaxed shape: 403.2 kJ/mol

18
forces, positions
F 111.9 116.3 12.8 2.703 -0.048 2.348
C -307.4 -496.2 119.1 1.946 -0.989 1.827
C 640.4 552.5 440.9 0.830 -0.555 0.885
C 221.2 -83.2 13.9 0.878 0.861 0.670
C -264.1 76.3 -43.2 0.165 1.333 -0.343
C -146.7 352.3 -332.5 -0.852 0.446 -0.795
C -273.7 74.2 1543.5 -1.816 1.097 -1.991
F 665.8 18.1 -1414.1 -1.419 0.929 -3.031
F 127.8 -82.6 -80.5 -2.273 2.389 -1.679
F -467.9 -210.6 95.8 -2.867 0.374 -1.929
C 369.2 182.2 111.4 -1.017 -0.872 -0.501
C -690.0 -736.1 -166.0 0.058 -1.360 0.314
H 42.6 118.3 18.7 2.471 -1.855 1.347
H 91.7 133.5 -135.8 1.415 -1.585 2.716
H -53.5 -42.5 26.3 1.700 1.463 1.073
H 6.7 -90.6 -2.0 0.151 2.404 -0.624
H -199.8 -167.2 -103.7 -1.580 -1.467 -1.096
H 125.7 285.4 -104.3 -0.138 -2.525 0.683

CC(=O)Oc1ccc(C(C)C)[nH]1:

Energy above the relaxed shape: 552.2 kJ/mol

25
forces, positions
C 666.7 88.3 101.1 -1.653 3.141 2.694
C 5.3 1642.8 -639.2 -1.047 1.902 2.045
O -76.4 -1570.5 477.4 -1.135 0.884 2.339
O 8.3 -88.9 -11.7 -0.541 2.371 0.767
C -37.5 494.4 -185.4 -0.118 1.502 -0.254
C -100.9 357.1 357.0 0.322 1.791 -1.578
C 179.1 321.8 -998.6 0.879 0.572 -1.930
C -72.9 -587.3 149.0 0.641 -0.377 -1.117
C 46.6 193.8 -481.2 0.710 -1.925 -1.110
C -32.0 -291.6 175.8 1.783 -2.311 -0.172
C 871.3 -315.1 684.1 -0.686 -2.727 -1.115
N -361.1 -590.0 1086.9 0.039 0.253 -0.165
H -212.8 -183.1 -103.8 -0.739 3.951 2.905
H -119.8 -91.8 244.8 -1.868 2.934 3.667
H -253.0 139.4 -205.6 -2.379 3.624 2.208
H 70.4 -174.9 -72.0 0.250 2.892 -1.822
H 48.5 -9.6 162.7 1.063 0.428 -3.046
H -63.6 9.1 251.6 1.103 -2.082 -2.260
H 73.3 80.3 -37.3 1.343 -2.313 0.859
H -61.7 6.3 16.2 2.753 -1.810 -0.282
H 22.8 75.8 -39.0 1.947 -3.424 -0.224
H -556.6 368.6 -629.1 -1.209 -2.271 -1.713
H -138.7 26.1 -20.0 -0.240 -3.723 -1.307
H -59.8 -36.6 30.8 -1.031 -2.640 -0.098
H 154.6 135.5 -314.4 -0.352 -0.239 0.791

C#C[C@@H](C=C)S/C=C/c1ccncc1:

Energy above the relaxed shape: 487.4 kJ/mol

25
forces, positions
C -17.5 26.4 -117.2 -2.164 3.011 -0.283
C 43.5 -51.2 8.0 -2.079 2.418 0.775
C -158.0 -240.4 -485.4 -1.883 1.668 2.084
C -4.4 329.7 -1171.9 -2.824 0.385 2.129
C 150.2 63.3 659.0 -3.369 -0.196 0.883
S 41.8 24.9 136.6 -0.184 1.358 2.410
C 17.2 -100.4 -298.9 0.191 0.338 1.103
C 58.6 -15.5 72.5 1.430 0.297 0.549
C -1081.4 19.5 395.1 1.973 -0.540 -0.536
C 1437.9 151.8 -194.8 3.121 -0.568 -0.970
C -588.8 -258.0 -195.7 3.679 -1.336 -1.976
N 328.5 200.1 162.7 2.743 -2.185 -2.748
C -31.2 -45.0 -105.4 1.513 -2.190 -2.276
C -651.0 -450.1 -194.2 1.144 -1.400 -1.154
H 18.6 -72.5 190.9 -2.267 3.473 -1.304
H -102.5 285.9 372.4 -2.394 2.263 2.684
H 18.9 -407.2 640.5 -2.734 -0.093 2.929
H 2.9 34.0 -61.3 -3.384 0.274 -0.063
H -17.5 34.5 -97.6 -3.805 -1.163 1.158
H 71.9 61.5 121.0 -0.620 -0.198 0.518
H 22.5 75.8 63.0 2.245 0.833 0.980
H -164.0 -29.1 -65.5 3.987 -0.016 -0.430
H 179.0 29.9 -13.1 4.633 -1.392 -2.368
H 52.9 146.3 211.1 0.865 -2.873 -2.983
H 372.0 186.0 -32.0 -0.103 -1.781 -0.870